# Computed reaction energies (gas phase, 298.15 K, from a machine-learned potential, ±3 kJ/mol)

reaction: reaction enthalpy (kJ/mol)
CCC(C)OC(F)(F)F + ClCl ⇌ CCC(CCl)OC(F)(F)F + Cl: -111